Bonds broken and formed (computed, isolated molecules, 298.15 K, bond dissociation enthalpies in kcal/mol, machine-learned potential, ±0.5 kcal/mol):

Cc1coc(CN)n1 + hydrogen bromide, Br → NCBr + Cc1cocn1
Broken: C-C in Cc1coc(CN)n1 104.7, Br-H in hydrogen bromide, Br 87.2
Formed: C-Br in NCBr 68.1, C-H in Cc1cocn1 118.6
ΔH = 191.9 - 186.7 = 5.2 kcal/mol

Cc1coc(S(C)(=O)=O)n1 + chloromethane, CCl → CCc1coc(S(C)(=O)=O)n1 + hydrogen chloride, Cl
Broken: C-H in Cc1coc(S(C)(=O)=O)n1 91.8, C-Cl in chloromethane, CCl 83.6
Formed: C-C in CCc1coc(S(C)(=O)=O)n1 79.7, H-Cl in hydrogen chloride, Cl 103.0
ΔH = 175.4 - 182.7 = -7.3 kcal/mol

Cc1coc([N+](=O)[O-])n1 + ammonia, N → Cc1coc(N)n1 + O=[NH+][O-]
Broken: C-N in Cc1coc([N+](=O)[O-])n1 68.7, N-H in ammonia, N 107.2
Formed: C-N in Cc1coc(N)n1 114.8, N-H in O=[NH+][O-] 70.4
ΔH = 175.9 - 185.2 = -9.3 kcal/mol

Cc1nc(-c2ccccc2)co1 + chloromethane, CCl → toluene, Cc1ccccc1 + Cc1nc(Cl)co1
Broken: C-C in Cc1nc(-c2ccccc2)co1 125.9, C-Cl in chloromethane, CCl 83.6
Formed: C-C in toluene, Cc1ccccc1 103.0, C-Cl in Cc1nc(Cl)co1 100.3
ΔH = 209.5 - 203.3 = 6.2 kcal/mol

Cc1nc(C(C)C)co1 + chlorine, ClCl → hydrogen chloride, Cl + CC(C)c1coc(CCl)n1
Broken: H-C in Cc1nc(C(C)C)co1 90.2, Cl-Cl in chlorine, ClCl 57.8
Formed: H-Cl in hydrogen chloride, Cl 103.0, C-Cl in CC(C)c1coc(CCl)n1 69.1
ΔH = 148.0 - 172.1 = -24.1 kcal/mol